## Computed geometry and vibrations (isolated molecules, Å, at the energy minimum)

### COc1snc2c1CSC[C@H]2Sc1nccc(S)c1C=O, C13H12N2O2S4

Vibrational wavenumbers, cm⁻¹: 19, 28, 34, 62, 76, 78, 101, 122, 139, 160, 181, 187, 199, 206, 253, 265, 270, 285, 312, 322, 350, 357, 395, 421, 447, 450, 481, 492, 533, 552, 562, 589, 621, 682, 686, 713, 740, 761, 775, 806, 811, 838, 844, 864, 873, 894, 939, 977, 993, 1008, 1056, 1069, 1098, 1139, 1156, 1161, 1182, 1197, 1199, 1207, 1213, 1238, 1250, 1290, 1296, 1321, 1330, 1361, 1426, 1450, 1460, 1465, 1472, 1478, 1494, 1503, 1512, 1572, 1598, 1601, 1712, 2609, 3002, 3029, 3038, 3052, 3091, 3102, 3103, 3142, 3174, 3179, 3204
Zero-point energy: 610.0 kJ/mol
Entropy at 298.15 K (vibrations below 60 cm^-1 counted as 60): 620.6 J/(mol K)
Rotational constants (GHz): 0.546, 0.102, 0.090

33
COc1snc2c1CSC[C@H]2Sc1nccc(S)c1C=O C13H12N2O2S4
H 0.229 -4.808 -4.285
N -1.761 -1.050 -1.762
S -1.110 2.931 -0.022
C -0.239 -2.752 -2.578
C -2.664 -1.491 -2.651
C 1.972 2.810 5.196
H 0.719 1.767 -1.052
N 0.767 -0.319 2.294
C -0.303 0.313 0.185
S -1.029 -4.493 -4.639
O 1.410 3.054 3.911
C 0.525 1.983 1.959
O 1.539 -4.278 -3.094
C -2.444 -2.531 -3.523
H 1.018 3.698 0.769
H 2.910 2.261 5.103
C -1.207 -3.189 -3.499
C 0.355 0.651 1.497
H -1.331 -0.003 0.357
H 1.272 2.246 5.815
S 1.393 0.328 3.673
H -0.864 1.251 -1.662
H -3.211 -2.839 -4.218
H -3.612 -0.968 -2.652
H -0.273 3.963 1.936
H 1.734 -2.893 -1.671
C 0.146 3.239 1.238
C -0.301 1.502 -0.768
H 2.156 3.782 5.638
C 1.111 1.958 3.200
C 1.097 -3.349 -2.441
S 0.583 -1.107 -0.524
C -0.587 -1.665 -1.728

### C[P@](C#C[C@]12CCN[C@H]1O[C@H]([N+](=O)[O-])CC2)C/C=N\O, C12H18N3O4P

Vibrational wavenumbers, cm⁻¹: 29, 35, 52, 57, 73, 81, 102, 112, 136, 139, 166, 183, 201, 214, 259, 279, 299, 315, 328, 344, 367, 374, 408, 439, 469, 489, 495, 536, 571, 586, 609, 645, 668, 679, 702, 724, 738, 748, 764, 856, 866, 870, 886, 891, 904, 914, 920, 932, 936, 946, 968, 1005, 1023, 1044, 1045, 1061, 1113, 1143, 1176, 1181, 1197, 1199, 1214, 1226, 1245, 1274, 1282, 1307, 1322, 1326, 1344, 1350, 1353, 1372, 1385, 1388, 1415, 1416, 1428, 1458, 1461, 1470, 1475, 1493, 1496, 1507, 1530, 1614, 1703, 2231, 3006, 3037, 3044, 3048, 3055, 3076, 3110, 3111, 3113, 3122, 3129, 3132, 3133, 3136, 3138, 3172, 3564, 3763
Zero-point energy: 804.3 kJ/mol
Entropy at 298.15 K (vibrations below 60 cm^-1 counted as 60): 609.6 J/(mol K)
Rotational constants (GHz): 0.411, 0.262, 0.191

38
C[P@](C#C[C@]12CCN[C@H]1O[C@H]([N+](=O)[O-])CC2)C/C=N\O C12H18N3O4P
C 0.806 1.565 1.520
O -1.586 -0.164 -2.276
H -0.135 -2.000 3.980
P 2.269 -1.172 -2.494
H 1.301 -3.404 -2.141
H 0.665 1.872 2.559
H 1.742 -0.148 3.240
C -1.560 2.102 1.232
C -0.234 -1.097 3.382
H 0.995 -1.070 -4.530
C 1.608 -0.821 -0.897
O -1.710 0.915 1.901
H 1.553 -1.648 2.322
N -2.591 2.243 0.106
C 1.050 -0.739 2.642
H 0.036 3.368 0.555
H -0.057 -1.592 -3.192
H 2.495 -3.372 -3.462
O -2.756 3.370 -0.317
H 1.835 1.784 1.242
H -0.137 1.892 -0.389
H -0.556 -0.277 4.034
C 0.720 -0.892 -3.488
C 0.255 0.513 -3.321
C -0.979 -0.229 1.373
C 2.263 -3.008 -2.461
H -2.115 -1.452 2.525
H 0.873 1.325 -3.685
O -3.149 1.237 -0.307
H -1.357 -0.443 0.377
H -2.335 0.287 -1.869
C 0.557 0.051 1.401
C -0.175 2.303 0.622
C 1.156 -0.440 0.163
H -1.828 2.907 1.912
N -0.812 0.906 -2.737
H 3.041 -3.353 -1.783
N -1.148 -1.320 2.263

### C[P@](C#C[C@]12CCN[C@H]1O[C@@H]([N+](=O)[O-])CC2)C/C=N/O, C12H18N3O4P

Vibrational wavenumbers, cm⁻¹: 25, 35, 48, 60, 86, 99, 108, 118, 127, 158, 180, 195, 211, 232, 250, 270, 298, 318, 337, 353, 356, 401, 415, 428, 436, 496, 508, 537, 565, 574, 599, 607, 619, 648, 668, 712, 727, 758, 780, 814, 853, 857, 875, 903, 914, 939, 950, 951, 978, 994, 1009, 1025, 1032, 1066, 1072, 1075, 1113, 1134, 1164, 1179, 1192, 1213, 1226, 1238, 1245, 1271, 1284, 1306, 1309, 1323, 1333, 1335, 1362, 1378, 1386, 1406, 1410, 1424, 1443, 1453, 1468, 1473, 1481, 1490, 1496, 1505, 1533, 1621, 1687, 2230, 2986, 3039, 3052, 3055, 3056, 3073, 3091, 3098, 3109, 3109, 3114, 3125, 3129, 3137, 3139, 3144, 3551, 3739
Zero-point energy: 804.5 kJ/mol
Entropy at 298.15 K (vibrations below 60 cm^-1 counted as 60): 604.3 J/(mol K)
Rotational constants (GHz): 0.593, 0.194, 0.172

38
C[P@](C#C[C@]12CCN[C@H]1O[C@@H]([N+](=O)[O-])CC2)C/C=N/O C12H18N3O4P
C 1.237 -1.807 -1.969
C -0.514 3.287 3.103
C 0.218 1.148 -2.365
O -1.970 -3.335 -2.034
C -1.265 0.948 -2.653
P 1.165 2.675 2.665
H 1.898 -0.921 -0.116
H -0.517 3.567 4.157
O -1.078 -1.420 2.404
H 2.493 -0.093 -1.553
H -1.464 -0.005 -0.031
H 0.499 2.194 -2.281
N -1.485 -0.399 -2.136
H -1.295 2.554 2.916
H -2.455 -0.684 -2.105
H 2.149 0.577 3.312
C 0.123 -2.551 -1.243
C -0.864 -0.431 -0.839
O -0.637 -1.766 -0.398
C 0.662 1.291 0.092
H -1.504 0.995 -3.713
H 2.080 -2.478 -2.112
C 0.066 0.176 3.409
H 0.812 0.695 -3.158
C 0.822 1.966 1.088
H 1.332 1.344 4.677
C 1.630 -0.601 -1.124
H -0.867 0.342 3.943
H -0.717 4.181 2.516
O -0.187 -3.827 -3.168
H 0.514 -3.367 -0.638
C 1.231 1.071 3.625
N 0.140 -0.741 2.525
H 0.893 -1.500 -2.954
C 0.454 0.387 -1.035
H -1.860 1.705 -2.128
H -0.962 -1.890 1.568
N -0.776 -3.283 -2.247

### C[P@](C#C[C@]12CCN[C@@H]1O[C@H]([N+](=O)[O-])CC2)C/C=N\O, C12H18N3O4P

Vibrational wavenumbers, cm⁻¹: 26, 33, 55, 71, 86, 97, 109, 126, 140, 145, 171, 177, 201, 209, 232, 259, 279, 306, 329, 346, 374, 396, 404, 441, 467, 497, 507, 527, 578, 606, 635, 638, 655, 678, 710, 721, 726, 794, 803, 816, 871, 874, 886, 896, 904, 916, 919, 931, 945, 975, 984, 1006, 1038, 1040, 1066, 1086, 1132, 1162, 1173, 1186, 1199, 1200, 1215, 1220, 1254, 1283, 1292, 1310, 1322, 1329, 1344, 1356, 1361, 1367, 1374, 1392, 1416, 1424, 1442, 1464, 1471, 1474, 1481, 1488, 1494, 1499, 1518, 1625, 1701, 2223, 2942, 3033, 3034, 3036, 3057, 3058, 3060, 3076, 3106, 3121, 3127, 3130, 3136, 3137, 3137, 3180, 3492, 3729
Zero-point energy: 804.4 kJ/mol
Entropy at 298.15 K (vibrations below 60 cm^-1 counted as 60): 603.9 J/(mol K)
Rotational constants (GHz): 0.400, 0.280, 0.199

38
C[P@](C#C[C@]12CCN[C@@H]1O[C@H]([N+](=O)[O-])CC2)C/C=N\O C12H18N3O4P
C -0.243 1.462 0.802
H -3.096 -2.370 -0.816
H -3.517 -3.814 0.133
H 1.983 -0.160 0.886
H 0.898 1.226 2.644
C 0.928 -3.229 -0.035
H -3.039 1.776 -0.380
O 4.495 0.942 -0.830
N -1.169 1.919 -1.350
C -0.674 0.063 0.789
H -1.142 3.342 1.367
N 3.373 0.694 -1.235
C 2.170 0.915 0.919
H 0.377 3.013 -0.525
H 1.243 2.699 1.736
P -1.551 -2.765 1.056
C -1.468 2.348 1.060
H 1.444 -1.107 -2.049
H 3.122 1.091 1.416
H -0.657 -4.649 -0.140
H 1.477 -3.690 0.777
H -2.446 3.420 -0.584
N 1.600 -2.363 -0.693
C -3.170 -2.782 0.189
H -2.122 1.945 1.829
C -1.079 -1.081 0.816
C 2.267 1.424 -0.513
C 1.022 1.632 1.642
H -1.358 0.942 -1.550
O 0.856 -1.803 -1.727
C -0.504 -3.574 -0.254
O 3.098 -0.068 -2.143
O 1.098 1.242 -1.253
H -3.894 -2.210 0.766
H 2.585 2.471 -0.540
C 0.068 1.960 -0.622
C -2.151 2.401 -0.343
H -0.825 -3.261 -1.244